Bond dissociation enthalpy by substituent (calculated, gas phase, 298.15 K, machine-learned potential, ±3 kJ/mol)

| substituent | molecule | product | bond dissociation enthalpy (kJ/mol) |
| --- | --- | --- | --- |
| carbamoyl | NC(=O)C(NC(=O)c1ccccc1)C(N)=O | [NH]C(C(N)=O)C(N)=O + O=[C]c1ccccc1 | 400.0 |
| acetamido | CC(=O)NC(NC(=O)c1ccccc1)C(N)=O | CC(=O)NC([NH])C(N)=O + O=[C]c1ccccc1 | 408.9 |
| hydroxy | NC(=O)C(O)NC(=O)c1ccccc1 | [NH]C(O)C(N)=O + O=[C]c1ccccc1 | 408.6 |
| bromo | NC(=O)C(Br)NC(=O)c1ccccc1 | [NH]C(Br)C(N)=O + O=[C]c1ccccc1 | 406.1 |
| dimethylamino | CN(C)C(NC(=O)c1ccccc1)C(N)=O | CN(C)C([NH])C(N)=O + O=[C]c1ccccc1 | 409.0 |
| methylthio | CSC(NC(=O)c1ccccc1)C(N)=O | CSC([NH])C(N)=O + O=[C]c1ccccc1 | 403.5 |
| fluoro | NC(=O)C(F)NC(=O)c1ccccc1 | [NH]C(F)C(N)=O + O=[C]c1ccccc1 | 398.9 |
| ethynyl | C#CC(NC(=O)c1ccccc1)C(N)=O | C#CC([NH])C(N)=O + O=[C]c1ccccc1 | 405.9 |

| substituent | molecule | product | bond dissociation enthalpy (kJ/mol) |
| --- | --- | --- | --- |
| dihydroxyboryl | dihydroxyborylcyclohexane, OB(O)C1CCCCC1 | OB(O)[C]1CCCCC1 + [H] | 378.2 |
| trifluoromethoxy | trifluoromethoxycyclohexane, FC(F)(F)OC1CCCCC1 | FC(F)(F)O[C]1CCCCC1 + [H] | 414.4 |
| trimethylsilyl | trimethylsilylcyclohexane, C[Si](C)(C)C1CCCCC1 | C[Si](C)(C)[C]1CCCCC1 + [H] | 394.6 |
| carbamoyl | carbamoylcyclohexane, NC(=O)C1CCCCC1 | NC(=O)[C]1CCCCC1 + [H] | 386.3 |
| benzyl | benzylcyclohexane, c1ccc(CC2CCCCC2)cc1 | c1ccc(C[C]2CCCCC2)cc1 + [H] | 407.6 |
| acetamido | acetamidocyclohexane, CC(=O)NC1CCCCC1 | CC(=O)N[C]1CCCCC1 + [H] | 398.8 |
| 4-aminophenyl | (4-aminophenyl)cyclohexane, Nc1ccc(C2CCCCC2)cc1 | Nc1ccc([C]2CCCCC2)cc1 + [H] | 367.8 |
| methylsulfinyl | methylsulfinylcyclohexane, CS(=O)C1CCCCC1 | CS(=O)[C]1CCCCC1 + [H] | 401.4 |

| substituent | molecule | product | bond dissociation enthalpy (kJ/mol) |
| --- | --- | --- | --- |
| isopropyl | COP(=O)(OC)c1ccc(C(C)C)cc1 | COP(=O)(OC)c1c[c]c(C(C)C)cc1 + [H] | 469.5 |
| dimethylamino | COP(=O)(OC)c1ccc(N(C)C)cc1 | COP(=O)(OC)c1c[c]c(N(C)C)cc1 + [H] | 466.1 |
| methylsulfonyl | COP(=O)(OC)c1ccc(S(C)(=O)=O)cc1 | COP(=O)(OC)c1c[c]c(S(C)(=O)=O)cc1 + [H] | 479.1 |
| ethynyl | C#Cc1ccc(P(=O)(OC)OC)cc1 | C#Cc1[c]cc(P(=O)(OC)OC)cc1 + [H] | 477.4 |
| trifluoromethyl | COP(=O)(OC)c1ccc(C(F)(F)F)cc1 | COP(=O)(OC)c1c[c]c(C(F)(F)F)cc1 + [H] | 478.2 |
| carboxy | COP(=O)(OC)c1ccc(C(=O)O)cc1 | COP(=O)(OC)c1c[c]c(C(=O)O)cc1 + [H] | 477.2 |
| H | dimethoxyphosphorylbenzene, COP(=O)(OC)c1ccccc1 | COP(=O)(OC)c1c[c]ccc1 + [H] | 472.1 |
| formyl | COP(=O)(OC)c1ccc(C=O)cc1 | COP(=O)(OC)c1c[c]c(C=O)cc1 + [H] | 475.0 |